Reaction enthalpies from bond strengths (computed, gas phase, 298.15 K, bond dissociation enthalpies in kJ/mol, ±2 kJ/mol):

NCNS(=O)(=O)CCO + OO (hydrogen peroxide) → O (water) + NCNS(=O)(=O)CC(O)O
Broken: H-C in NCNS(=O)(=O)CCO 382.8, O-O in OO (hydrogen peroxide) 209.5
Formed: H-O in O (water) 496.4, C-O in NCNS(=O)(=O)CC(O)O 392.9
ΔH = 592.3 - 889.3 = -297.0 kJ/mol